Bond dissociation enthalpies, calculated (isolated molecules, 298.15 K, ±1.7 kJ/mol)

**CCSCCOC**

bond  radicals formed                      bond dissociation enthalpy (kJ/mol)
C-H   [CH2]CSCCOC + [H] (hydrogen atom)    421
C-H   [CH2]OCCSCC + [H] (hydrogen atom)    404
C-H   CCSC[CH]OC + [H] (hydrogen atom)     390
C-H   CCS[CH]COC + [H] (hydrogen atom)     389
C-H   C[CH]SCCOC + [H] (hydrogen atom)     387
C-O   [CH2]CSCC + C[O] (methoxy radical)   355
C-O   CCSCC[O] + [CH3] (methyl radical)    348
C-C   [CH3] (methyl radical) + [CH2]SCCOC  343
C-C   [CH2]SCC + [CH2]OC                   329
C-S   CC[S] + [CH2]COC                     309
C-S   [CH2]C (ethyl radical) + COCC[S]     305

**CCSCCl**

bond  radicals formed                     bond dissociation enthalpy (kJ/mol)
C-H   [CH2]CSCCl + [H] (hydrogen atom)    420
C-H   C[CH]SCCl + [H] (hydrogen atom)     394
C-H   CCS[CH]Cl + [H] (hydrogen atom)     385
C-C   [CH3] (methyl radical) + [CH2]SCCl  351
C-Cl  [CH2]SCC + [Cl] (chlorine atom)     318
C-S   [CH2]C (ethyl radical) + [S]CCl     314
C-S   CC[S] + [CH2]Cl                     299

**CCSCF**

bond  radicals formed                    bond dissociation enthalpy (kJ/mol)
C-F   [CH2]SCC + [F] (fluorine atom)     438
C-H   [CH2]CSCF + [H] (hydrogen atom)    421
C-H   CCS[CH]F + [H] (hydrogen atom)     399
C-H   C[CH]SCF + [H] (hydrogen atom)     395
C-C   [CH3] (methyl radical) + [CH2]SCF  351
C-S   CC[S] + [CH2]F                     315
C-S   [CH2]C (ethyl radical) + FC[S]     308

**CCSCN**

bond  radicals formed                    bond dissociation enthalpy (kJ/mol)
C-H   [CH2]CSCN + [H] (hydrogen atom)    420
N-H   CCSC[NH] + [H] (hydrogen atom)     419
C-H   C[CH]SCN + [H] (hydrogen atom)     386
C-H   CCS[CH]N + [H] (hydrogen atom)     374
C-C   [CH3] (methyl radical) + [CH2]SCN  342
C-N   [CH2]SCC + [NH2] (amino radical)   332
C-S   [CH2]C (ethyl radical) + NC[S]     306
C-S   CC[S] + [CH2]N                     283

**CCSCNC(C)=O**

bond  radicals formed                          bond dissociation enthalpy (kJ/mol)
N-H   CCSC[N]C(C)=O + [H] (hydrogen atom)      449
C-H   [CH2]CSCNC(C)=O + [H] (hydrogen atom)    419
C-H   [CH2]C(=O)NCSCC + [H] (hydrogen atom)    411
C-N   CCSC[NH] + C[C]=O (acetyl radical)       405
C-H   C[CH]SCNC(C)=O + [H] (hydrogen atom)     395
C-H   CCS[CH]NC(C)=O + [H] (hydrogen atom)     383
C-N   [CH2]SCC + CC([NH])=O                    374
C-C   CCSCN[C]=O + [CH3] (methyl radical)      371
C-C   [CH3] (methyl radical) + [CH2]SCNC(C)=O  349
C-S   [CH2]C (ethyl radical) + CC(=O)NC[S]     315
C-S   CC[S] + [CH2]NC(C)=O                     287

**CCSCO**

bond  radicals formed                     bond dissociation enthalpy (kJ/mol)
O-H   CCSC[O] + [H] (hydrogen atom)       436
C-H   [CH2]CSCO + [H] (hydrogen atom)     420
C-H   C[CH]SCO + [H] (hydrogen atom)      392
C-H   CCS[CH]O + [H] (hydrogen atom)      386
C-O   [CH2]SCC + [OH] (hydroxyl radical)  368
C-C   [CH3] (methyl radical) + [CH2]SCO   349
C-S   [CH2]C (ethyl radical) + OC[S]      309
C-S   CC[S] + [CH2]O                      302

**CCSCOC**

bond  radicals formed                     bond dissociation enthalpy (kJ/mol)
C-H   [CH2]CSCOC + [H] (hydrogen atom)    420
C-H   [CH2]OCSCC + [H] (hydrogen atom)    405
C-H   C[CH]SCOC + [H] (hydrogen atom)     393
C-H   CCS[CH]OC + [H] (hydrogen atom)     388
C-C   [CH3] (methyl radical) + [CH2]SCOC  347
C-O   CCSC[O] + [CH3] (methyl radical)    345
C-O   [CH2]SCC + C[O] (methoxy radical)   331
C-S   [CH2]C (ethyl radical) + COC[S]     308
C-S   CC[S] + [CH2]OC                     299

**CCSCOC(C)=O**

bond  radicals formed                          bond dissociation enthalpy (kJ/mol)
C-H   [CH2]CSCOC(C)=O + [H] (hydrogen atom)    420
C-H   [CH2]C(=O)OCSCC + [H] (hydrogen atom)    412
C-O   CCSC[O] + C[C]=O (acetyl radical)        402
C-C   CCSCO[C]=O + [CH3] (methyl radical)      391
C-H   CCS[CH]OC(C)=O + [H] (hydrogen atom)     390
C-H   C[CH]SCOC(C)=O + [H] (hydrogen atom)     388
C-C   [CH3] (methyl radical) + [CH2]SCOC(C)=O  345
C-O   [CH2]SCC + CC([O])=O                     333
C-S   [CH2]C (ethyl radical) + CC(=O)OC[S]     303
C-S   CC[S] + [CH2]OC(C)=O                     300